Reaction enthalpies from bond strengths (calculated, isolated molecules, 298.15 K, bond dissociation enthalpies in kJ/mol, ±2 kJ/mol):

C=CC(=C)C1CCC1 + hydrogen sulfide (S) -> C=CS + vinylcyclobutane (C=CC1CCC1): ΔH 39 kJ/mol
  broken: C-C in C=CC(=C)C1CCC1 469, S-H in hydrogen sulfide (S) 380
  formed: C-S in C=CS 361, C-H in vinylcyclobutane (C=CC1CCC1) 449